Calculated forces (±0.009 eV/Å), one bond to hydrogen stretched or pressed. Atoms in the order of the SMILES, hydrogens last

molecule	bond	relaxed length (Å)	length (Å)	force on H, away from its neighbour (eV/Å)	energy above the relaxed shape (eV)
NC(=O)/C=C/C=C\C=C\c1ccc(F)cc1	C11–H25	1.081	0.952	6.658	0.378